# Enthalpies of isomers, computed (gas phase, 298.15 K, machine-learned potential, ±1 kJ/mol)

## C6H10ClN

isomer: relative enthalpy (kJ/mol)
C=C(/C=C\CN)CCl: 12.9
C=C(/C=C/CN)CCl: 0.0

## C15H23FN4O

Cc1ccc(F)c(OC/N=N/[C@@H]2CC[C@H](C)[C@H](CN)C2)n1: 0.0
Cc1ccc(F)c(OC/N=N/[C@@H]2CC[C@@H](C)[C@@H](CN)C2)n1: 1.0